Calculated geometry (isolated molecules, Å, at the energy minimum)

**CO/C=N/OC(=O)CCC(C)=O, C7H11NO4**

23
CO/C=N/OC(=O)CCC(C)=O
H 1.5607 -3.1274 -1.9222
C -1.0661 -1.3438 0.7024
H -0.6775 2.9021 2.1808
N -0.5211 2.2157 0.2142
H 1.0906 -4.5470 -0.9988
O -0.1096 -0.0184 -1.0695
H -0.8422 -2.5375 -1.0832
O -0.8474 0.9780 0.8322
H -0.8335 4.4246 -1.1237
H -2.1563 -1.3281 0.7234
H -0.7159 -1.3295 1.7323
C -0.6005 -0.0825 0.0192
H 2.6562 -3.7533 -0.6684
C 0.0334 4.6650 -0.5128
H 0.8830 4.0808 -0.8585
C 1.6171 -3.5946 -0.9381
C 0.9565 -2.6851 0.0600
H -0.9785 -3.4742 0.3932
H 0.2505 5.7256 -0.5470
C -0.5516 -2.5626 -0.0331
C -0.4960 3.1007 1.1320
O 1.5851 -2.0833 0.9019
O -0.2367 4.3749 0.8637

Rotational constants (GHz): 2.438, 0.354, 0.343

**CO/C=N\OC(=O)CCC(C)=O, C7H11NO4**

23
CO/C=N\OC(=O)CCC(C)=O
C -0.5800 -0.3031 0.2178
H 1.1922 -1.1595 -0.5658
H -1.5871 -1.1013 -4.4850
H -0.1745 3.0925 2.8042
H 3.2422 2.5894 3.4410
H 0.3616 -2.1574 0.6179
C 0.2547 2.2100 2.3447
C -0.5168 -2.2107 -1.3623
C -0.5855 -1.3576 -2.6151
O 0.2484 -0.5095 -2.8421
C 2.2164 2.9264 3.3505
H 0.0069 -3.1320 -1.6303
O 1.5458 1.9486 2.5569
N -0.5402 1.5069 1.6399
H -1.5255 -2.4893 -1.0600
C 0.2118 -1.5018 -0.2400
H 1.7652 2.9952 4.3395
H -1.8308 -2.7022 -3.7289
O -1.6815 -0.0144 -0.1468
C -1.7297 -1.6318 -3.5490
H 2.1937 3.8992 2.8613
O 0.1617 0.3954 1.1208
H -2.6490 -1.2931 -3.0693

Rotational constants (GHz): 2.538, 0.353, 0.345

**NNc1ncnc2ncc(OC[C@H]3CCCN3)cc12, C12H16N6O**

35
NNc1ncnc2ncc(OC[C@H]3CCCN3)cc12
C 1.5887 -0.1635 0.7057
C -0.8702 -3.3762 -1.1663
N -1.4870 2.6694 -0.1085
C -0.4914 3.4319 3.1892
H -1.4256 -3.7229 -2.0397
C 2.1235 -0.0935 2.0163
H -0.7801 4.1685 3.9279
H -3.1051 3.4981 0.6431
H -0.9285 -1.6647 0.1522
N -0.5416 -1.1171 -1.8320
C 0.8005 1.6822 2.5785
H 0.9266 -1.8303 -3.1465
H 2.8559 -1.4970 -1.8960
H 0.9705 -3.9852 -2.1964
N -2.6521 3.4444 -0.2647
N 0.4490 2.5929 3.5310
C 0.7512 -1.8016 -2.0688
C 0.6162 0.7310 0.3435
H -1.0658 -1.1333 -2.6967
H 0.1642 0.6706 -0.6358
C 1.9462 -1.0495 -1.4950
H 1.2090 -3.3185 -0.5835
H -2.3548 4.3909 -0.4680
C 0.2022 1.6704 1.3080
H 2.8885 -0.8095 2.2938
H -2.3350 -1.7435 -0.9120
C 0.6175 -3.2336 -1.4938
N 1.7609 0.7841 2.9199
C -1.2660 -1.9375 -0.8505
N -1.1779 3.5022 2.0179
H 1.9139 0.0006 -1.7904
O 2.0955 -1.1488 -0.0782
H -1.5036 1.8230 -0.6492
H -1.0586 -4.0675 -0.3469
C -0.8368 2.6335 1.0917

Rotational constants (GHz): 0.628, 0.256, 0.203

**ClCOc1cccc(-c2ccccc2)c1, C13H11ClO**

26
ClCOc1cccc(-c2ccccc2)c1
C -1.7217 1.6576 -2.0699
C 1.1474 -0.3722 1.6601
C -2.0830 0.9292 -0.9404
C -0.3870 1.7160 -2.4364
Cl -3.5792 0.7515 1.9869
H -4.9581 0.0207 0.2399
C 3.2944 -1.6318 0.4296
H -3.4147 -0.8941 0.3162
C 3.1914 -1.6408 1.8164
H 0.3249 0.1363 2.1452
C -3.8830 0.0869 0.3419
C -1.1268 0.2731 -0.1792
H 2.4033 -1.0080 -1.4176
H -0.0989 2.2855 -3.3086
C 0.2212 0.3333 -0.5536
O -3.4309 0.9135 -0.6639
C 2.3287 -0.9934 -0.3387
H 3.9436 -2.1349 2.4145
H 2.0304 -1.0038 3.5062
C 0.5835 1.0577 -1.6874
C 1.2432 -0.3542 0.2659
H -2.4904 2.1591 -2.6392
H 4.1230 -2.1283 -0.0555
H -1.4006 -0.2811 0.7054
H 1.6250 1.1313 -1.9666
C 2.1142 -1.0091 2.4287

Rotational constants (GHz): 0.840, 0.328, 0.246

**COC(=O)CC(=O)OCCO, C6H10O5**

21
COC(=O)CC(=O)OCCO
O 0.4607 0.7525 -2.3088
H 2.5529 -2.8501 2.5961
H 2.1488 1.0210 0.3625
C 1.6656 -2.5052 2.0798
C 1.1399 -0.8357 0.5405
H 2.4675 -0.1116 -0.9592
C -2.4016 0.8871 -1.0319
H -1.8281 2.8104 -0.2533
H 0.9165 -2.1581 2.7855
O -0.0164 -1.1788 0.5731
H -1.2567 2.4921 -1.9182
H 1.2434 -3.2950 1.4652
H -2.0243 0.1616 -1.7550
O -2.6266 0.2896 0.2250
C -1.4471 2.0589 -0.9378
H -1.8341 -0.2104 0.4489
C 1.6981 0.2862 -0.3028
C 0.6017 0.9109 -1.1250
H -3.3613 1.2565 -1.3926
O 2.1052 -1.4176 1.2511
O -0.2041 1.6355 -0.3433

Rotational constants (GHz): 1.847, 0.697, 0.559

**Cc1ccc(CCCCl)cc1, C10H13Cl**

24
Cc1ccc(CCCCl)cc1
C 0.4740 0.9221 -1.8003
H -1.2662 1.0348 3.4937
H 1.1505 0.4829 3.6278
Cl -1.1538 -1.3019 3.5052
H -1.3354 0.3526 1.8575
C 0.7530 -0.2878 0.2808
C 1.3447 -0.3890 1.6603
C -0.7422 -1.1038 -1.4416
H 1.2578 -1.4127 2.0240
C -0.4362 -0.0256 -2.2688
H 2.4081 -0.1481 1.6244
H 0.7870 1.5887 2.3069
C 1.0593 0.7926 -0.5472
H -0.4106 -0.3899 -4.3851
C 0.6667 0.5583 2.6532
C -1.0407 0.0961 -3.6392
C -0.1571 -1.2340 -0.1858
H -1.4481 -1.8509 -1.7813
C -0.8191 0.3176 2.8128
H 1.7662 1.5404 -0.2078
H -2.0215 -0.3743 -3.6787
H -0.4151 -2.0766 0.4436
H -1.1499 1.1397 -3.9291
H 0.7286 1.7689 -2.4253

Rotational constants (GHz): 1.988, 0.477, 0.424